Electron affinities of radicals, computed (isolated molecules, 298.15 K, ±0.02 eV)

radical	anion	electron affinity (eV)
C=CC1CCC(C[NH])C1	C=CC1CCC(C[NH-])C1	0.901
C1=N[N]C2=C1CCS2	c1n[n-]c2c1CCS2	2.645